# Calculated isomers (isolated molecules, 298.15 K, machine-learned potential, ±0.8 kcal/mol)

## C12H12F3NO2

isomer,enthalpy above the lowest of these (kcal/mol)
C=C[C@H](N/C=C\Oc1ccccc1)OC(F)(F)F,46.6
C=CO[C@H](/C=C/OC(F)(F)F)c1ccc(N)cc1,43.5
C=C[C@H](O/C=C\c1ccc(N)cc1)OC(F)(F)F,39.2
COC(CC(F)(F)F)(OC)c1ccc(C#N)cc1,28.0
CC(=O)N/C=C\OCc1ccc(C(F)(F)F)cc1,18.4
NCCC(=O)C(=O)Cc1ccc(C(F)(F)F)cc1,14.8
CC(=O)N[C@H](O)/C=C/c1ccc(C(F)(F)F)cc1,5.5
CC(=O)NC/C(O)=C/c1ccc(C(F)(F)F)cc1,0.0

## C11H15N5OSi

isomer,enthalpy above the lowest of these (kcal/mol)
C[Si](C)(CCC(=O)c1ncn[nH]1)c1ccnnc1,34.8
C[Si](C)(C)c1ncnc(CC(=O)c2ncc[nH]2)n1,0.0